**Computed enthalpies of homolysis of Clc1cccc2cc(C3CC3)[nH]c12 (gas phase, 298.15 K, machine-learned potential, ±0.02 eV)**

bond: radicals formed; enthalpy of homolysis (eV)
C-C: Clc1cccc2c[c][nH]c12 + [CH]1CC1; 5.220
C-H: Clc1cccc2[c]c(C3CC3)[nH]c12 + [H]; 5.208
C-H: Clc1[c]ccc2cc(C3CC3)[nH]c12 + [H]; 4.975
C-H: Clc1cc[c]c2cc(C3CC3)[nH]c12 + [H]; 4.927
C-H: Clc1c[c]cc2cc(C3CC3)[nH]c12 + [H]; 4.905
C-H: Clc1cccc2cc(C3[CH]C3)[nH]c12 + [H]; 4.699
C-Cl: [Cl] + [c]1cccc2cc(C3CC3)[nH]c12; 4.275
C-H: Clc1cccc2cc([C]3CC3)[nH]c12 + [H]; 4.137
N-H: Clc1cccc2c1[N]C(C1CC1)=C2 + [H]; 3.961